Bonds broken and formed (computed, isolated molecules, 298.15 K, bond dissociation enthalpies in kJ/mol, ±2 kJ/mol)

CC(=O)NCCCCCS + O → CC(=O)NCCCCCO + S: ΔH 29.4 kJ/mol
  broken: C-S in CC(=O)NCCCCCS 316.0, O-H in O 496.4
  formed: C-O in CC(=O)NCCCCCO 402.5, S-H in S 380.5